Torsional profiles, computed (gas phase, the rest relaxed at each angle, atoms numbered as in the SMILES, hydrogens last, ±0.004 eV)

SCc1ccncc1

| S1-C2-C3-C4 angle (degrees) | energy (eV) |
| --- | --- |
| -150 | 0.019 |
| -120 | 0.001 |
| -90 | 0.007 |
| -60 | 0.001 |
| -30 | 0.021 |
| 0 | 0.040 |
| 30 | 0.021 |
| 60 | 0.001 |
| 90 | 0.007 |
| 120 | 0.001 |
| 150 | 0.019 |
| 180 | 0.040 |

COC(=O)C1CC1

| C1-O2-C3-O4 angle (degrees) | energy (eV) |
| --- | --- |
| -150 | 0.396 |
| -120 | 0.513 |
| -90 | 0.566 |
| -60 | 0.405 |
| -30 | 0.131 |
| 0 | 0.000 |
| 30 | 0.131 |
| 60 | 0.405 |
| 90 | 0.566 |
| 120 | 0.513 |
| 150 | 0.396 |
| 180 | 0.347 |